Geometry and vibrations, computed (isolated molecules, Å, at the energy minimum):

CCC(=O)Nc1cccc([C@@H](O)S/C=N\O)c1O, C11H14N2O4S

Vibrational wavenumbers, cm⁻¹: 18, 27, 45, 53, 59, 79, 90, 121, 170, 179, 208, 216, 227, 265, 295, 321, 335, 350, 358, 372, 444, 494, 517, 538, 552, 567, 582, 592, 614, 636, 646, 696, 715, 746, 764, 801, 810, 822, 850, 860, 878, 914, 932, 944, 977, 999, 1039, 1088, 1106, 1111, 1115, 1185, 1220, 1243, 1256, 1279, 1282, 1294, 1300, 1305, 1346, 1359, 1398, 1419, 1432, 1472, 1475, 1505, 1508, 1516, 1529, 1567, 1644, 1656, 1658, 1721, 3044, 3056, 3090, 3094, 3132, 3151, 3174, 3185, 3198, 3213, 3290, 3627, 3733, 3846
Zero-point energy: 156.6 kcal/mol
Entropy at 298.15 K (vibrations below 60 cm^-1 counted as 60): 580.9 J/(mol K)
Rotational constants (GHz): 0.615, 0.194, 0.164

32
C11H14N2O4S
H -4.148 2.146 0.445
C -1.970 -1.920 -0.054
O 5.523 -1.004 1.593
H 6.412 -0.948 1.950
N -2.340 0.447 0.111
H -3.599 2.214 2.112
C -1.448 -0.630 -0.140
C -2.097 1.600 0.781
C -3.020 3.929 0.941
C -1.193 -3.023 -0.368
O 2.341 -0.377 -2.185
H -3.306 0.250 -0.086
H 0.058 1.372 0.020
C 2.111 -1.383 -1.245
H 0.747 -3.685 -1.009
H 4.699 -1.055 -1.503
C 4.644 -1.073 -0.423
C -3.314 2.443 1.082
H -2.775 4.179 -0.090
H 2.470 -2.306 -1.697
H -2.176 4.206 1.566
C 0.125 -2.835 -0.764
H -1.610 -4.016 -0.303
C -0.118 -0.442 -0.533
C 0.669 -1.559 -0.841
H -2.998 -2.048 0.260
S 3.065 -1.150 0.314
O 0.430 0.787 -0.682
O -0.974 1.945 1.139
H 1.926 0.424 -1.839
H -3.887 4.515 1.239
N 5.751 -1.003 0.207

CCC(=O)Nc1cnncc1F, C7H8FN3O

Vibrational wavenumbers, cm⁻¹: 22, 54, 62, 119, 185, 217, 233, 278, 292, 340, 456, 467, 539, 548, 592, 612, 622, 693, 767, 816, 825, 887, 921, 938, 958, 1030, 1045, 1104, 1110, 1174, 1197, 1207, 1289, 1297, 1322, 1372, 1389, 1426, 1473, 1502, 1506, 1509, 1526, 1612, 1658, 1784, 3037, 3061, 3076, 3140, 3146, 3207, 3259, 3623
Zero-point energy: 95.1 kcal/mol
Entropy at 298.15 K (vibrations below 60 cm^-1 counted as 60): 439.3 J/(mol K)
Rotational constants (GHz): 2.122, 0.523, 0.422

20
C7H8FN3O
F -0.771 2.651 -1.376
H -1.226 -3.391 1.303
C -1.325 -1.969 -0.315
H -1.069 0.438 -0.900
H 1.988 0.328 1.296
O 0.666 -1.441 0.931
H 0.939 4.547 -0.763
C -0.214 -1.072 0.188
C 0.555 1.278 -0.011
N -0.302 0.223 -0.286
H -0.254 -3.827 -0.090
C 1.697 1.241 0.806
N 2.475 2.299 1.023
C 0.299 2.510 -0.577
C -1.198 -3.384 0.216
H -2.011 -4.002 -0.158
H -1.303 -1.957 -1.407
C 1.132 3.579 -0.324
N 2.201 3.473 0.463
H -2.278 -1.525 -0.020

CCC(=O)Nc1nnnc(C=O)c1C(F)F, C8H8F2N4O2

Vibrational wavenumbers, cm⁻¹: 31, 53, 66, 80, 112, 131, 152, 174, 185, 209, 226, 245, 265, 327, 346, 402, 420, 485, 526, 547, 587, 595, 633, 643, 688, 707, 758, 815, 852, 918, 943, 994, 1007, 1031, 1060, 1103, 1107, 1115, 1124, 1168, 1191, 1267, 1293, 1298, 1358, 1383, 1393, 1400, 1420, 1428, 1470, 1503, 1510, 1515, 1575, 1604, 1770, 1788, 3015, 3039, 3062, 3079, 3142, 3146, 3171, 3598
Zero-point energy: 106.1 kcal/mol
Entropy at 298.15 K (vibrations below 60 cm^-1 counted as 60): 513.9 J/(mol K)
Rotational constants (GHz): 0.853, 0.392, 0.315

24
C8H8F2N4O2
H 2.891 -1.512 -1.140
O -2.497 2.808 1.596
H -0.988 0.489 1.980
C 1.268 -0.734 -0.019
C -2.186 1.796 -0.529
H -3.617 3.368 0.004
N -2.319 2.195 -1.796
O 1.144 0.005 0.930
N -1.726 1.515 -2.758
H 2.882 -1.891 1.904
C -1.440 0.682 -0.156
H 0.651 -1.140 -1.945
F -2.902 0.095 1.554
C 2.395 -1.723 -0.189
N 0.357 -0.738 -1.068
H 1.950 -2.715 -0.287
F -1.292 -1.282 1.107
C -1.593 0.037 1.202
H 4.175 -2.397 0.812
C 3.380 -1.671 0.964
C -0.656 0.191 -1.197
C -2.845 2.724 0.447
H 3.823 -0.682 1.049
N -0.857 0.580 -2.468

CCC(=O)O[C@@]1(C(=O)OC)[C@@H](C(C)=O)[C@@]1(O)F, C10H13FO6

Vibrational wavenumbers, cm⁻¹: 22, 38, 57, 70, 83, 93, 130, 134, 143, 154, 168, 181, 196, 212, 237, 264, 278, 310, 327, 350, 384, 416, 454, 503, 517, 564, 595, 611, 648, 704, 721, 731, 812, 838, 849, 896, 916, 961, 980, 1010, 1021, 1032, 1066, 1108, 1117, 1118, 1169, 1185, 1186, 1208, 1234, 1254, 1292, 1316, 1383, 1390, 1402, 1425, 1428, 1468, 1473, 1482, 1485, 1487, 1498, 1504, 1506, 1511, 1749, 1774, 1816, 3042, 3057, 3060, 3074, 3100, 3114, 3135, 3142, 3161, 3167, 3177, 3193, 3676
Zero-point energy: 144.0 kcal/mol
Entropy at 298.15 K (vibrations below 60 cm^-1 counted as 60): 576.2 J/(mol K)
Rotational constants (GHz): 0.525, 0.471, 0.320

30
C10H13FO6
H 2.670 1.809 -3.093
C 1.194 -0.712 1.153
C 1.749 2.198 -2.667
H 1.945 -0.029 1.529
C -3.771 0.553 -0.524
C 1.718 -1.700 0.156
O 3.048 -1.841 -0.081
O -1.075 1.044 0.214
H -2.608 -0.608 -1.951
F 1.120 -2.889 0.086
H -3.611 1.518 -1.001
H -4.732 0.161 -0.849
O 2.836 0.831 -0.706
C 0.252 -0.495 3.483
H -0.553 -0.846 4.121
H 3.408 -0.956 -0.247
H -2.807 -1.391 -0.403
O 1.030 1.148 -2.001
O -0.342 -0.800 -0.852
C 1.695 0.560 -1.023
C -2.662 -0.420 -0.878
H 1.980 2.992 -1.963
H -3.810 0.717 0.550
H 1.217 -0.801 3.887
C 0.073 -1.040 2.092
H 0.244 0.595 3.438
C 0.922 -0.526 -0.361
O -0.895 -1.686 1.763
C -1.317 0.061 -0.431
H 1.082 2.552 -3.443

CCC(=O)O[C@@]1(C(=O)OC)[C@@H](C(C)=O)[C@]1(O)F, C10H13FO6

Vibrational wavenumbers, cm⁻¹: 34, 50, 57, 69, 82, 86, 104, 136, 142, 153, 164, 182, 213, 215, 234, 262, 271, 314, 338, 352, 378, 416, 462, 502, 560, 587, 593, 621, 654, 693, 719, 745, 813, 833, 844, 909, 922, 958, 984, 1005, 1021, 1034, 1066, 1108, 1119, 1125, 1158, 1186, 1189, 1208, 1228, 1268, 1292, 1338, 1374, 1388, 1403, 1415, 1429, 1468, 1471, 1481, 1483, 1497, 1504, 1506, 1508, 1511, 1733, 1799, 1807, 3046, 3058, 3059, 3070, 3097, 3120, 3139, 3140, 3156, 3169, 3187, 3193, 3580
Zero-point energy: 144.1 kcal/mol
Entropy at 298.15 K (vibrations below 60 cm^-1 counted as 60): 577.5 J/(mol K)
Rotational constants (GHz): 0.521, 0.475, 0.327

30
C10H13FO6
H 3.650 0.943 -0.910
H 3.083 -0.103 -2.203
H -1.182 -0.748 -3.724
H -0.097 3.353 2.291
O 0.390 -0.796 0.695
C -1.892 -0.471 -0.355
H -1.118 0.737 -2.731
O -1.654 -2.626 0.867
C 1.204 -0.139 -0.176
H -2.663 -0.063 -3.000
H 4.456 -0.600 -1.210
H 2.948 -0.789 0.792
H 0.900 2.585 3.560
F -2.992 -1.083 1.716
C -1.373 -1.045 -1.624
C -0.023 2.529 2.995
H -0.884 2.540 3.657
C -0.891 -0.270 0.813
C -1.971 -1.314 0.878
C 2.554 -0.787 -0.225
C 3.493 -0.095 -1.195
O -2.001 1.740 1.458
H 2.395 -1.833 -0.490
H -1.210 -2.804 0.019
H -2.590 0.352 -0.415
O -0.782 -2.113 -1.637
O 0.840 0.818 -0.805
C -1.033 1.032 1.537
O 0.040 1.284 2.285
C -1.596 -0.235 -2.862

CCC(=O)O[C@@]1(C(=O)OC)[C@H](C(C)=O)[C@]1(O)F, C10H13FO6

Vibrational wavenumbers, cm⁻¹: 39, 45, 60, 71, 76, 80, 110, 112, 137, 150, 172, 186, 198, 212, 245, 256, 266, 313, 347, 367, 372, 390, 456, 520, 531, 559, 589, 621, 633, 664, 727, 751, 808, 813, 828, 845, 925, 954, 991, 1022, 1025, 1040, 1063, 1110, 1118, 1141, 1186, 1191, 1202, 1220, 1232, 1261, 1284, 1292, 1359, 1383, 1399, 1406, 1429, 1466, 1471, 1480, 1484, 1496, 1504, 1505, 1507, 1512, 1774, 1792, 1801, 3051, 3058, 3059, 3071, 3098, 3130, 3137, 3144, 3159, 3170, 3170, 3187, 3703
Zero-point energy: 144.0 kcal/mol
Entropy at 298.15 K (vibrations below 60 cm^-1 counted as 60): 581.2 J/(mol K)
Rotational constants (GHz): 0.768, 0.343, 0.301

30
C10H13FO6
H 0.164 0.242 2.512
O 0.828 1.132 0.233
H 0.629 3.676 -2.908
O -0.707 2.012 -1.165
C 1.041 4.081 -1.987
C 0.372 -1.004 -0.733
H 0.265 4.678 -1.511
O -1.841 1.282 1.268
F -2.254 -0.788 0.471
H 1.935 3.344 -0.142
H -1.899 -2.196 3.218
C -0.226 -0.471 1.796
O 1.097 -2.311 2.405
H 2.288 2.360 -1.537
H -0.952 -3.686 2.940
H -0.290 -2.873 -2.446
H 1.873 4.734 -2.237
C -0.029 -1.907 2.238
C 0.167 -3.186 -1.511
O -0.106 -2.220 -0.485
H -1.905 1.767 0.432
C 0.409 2.015 -0.712
C -1.249 -2.729 2.523
C -1.324 0.072 0.965
H -0.269 -4.113 -1.157
H 1.240 -3.290 -1.646
O 0.989 -0.689 -1.716
C 0.058 -0.029 0.362
C 1.508 2.965 -1.072
H -1.813 -2.869 1.603